Calculated interaction energies of C[SiH2]CN and CBr, Si···Br (isolated molecules, molecules kept rigid in the shapes that they have in contact, zero with the same shapes far apart, machine-learned potential, ±0.004 eV):

distance (Å),energy (eV)
3.91,-0.113
4.11,-0.167
4.31,-0.180
4.51,-0.172
4.71,-0.153
5.01,-0.120
5.31,-0.090
5.81,-0.055
6.31,-0.033
7.31,-0.013
8.31,-0.006
10.31,-0.002